Relaxed molecules, computed positions (Å). Atoms in no particular order

23
C8H12O2S
H -0.302 0.483 1.839
C 1.716 -1.342 1.574
H -1.173 3.603 -0.130
C -1.145 2.609 0.349
H 1.798 -3.458 2.383
C 1.638 0.022 1.055
C -1.154 -1.745 -2.288
H -0.607 -1.435 0.381
H -1.640 -0.075 -0.136
H 2.153 0.694 1.744
C 0.207 1.955 0.382
O -2.149 2.130 0.819
H -0.962 -1.893 -3.347
H -1.030 -2.683 -1.750
O -0.235 0.727 -2.399
H 2.175 0.074 0.106
H 0.640 2.045 -0.617
H 0.828 2.566 1.046
H -2.150 -1.332 -2.140
C 0.194 0.509 0.867
S 0.059 -0.558 -1.707
C 1.750 -2.469 2.000
C -0.612 -0.425 -0.035

SMILES: C#CC[C@@H](CC=O)C[S@@](C)=O

19
C9H8OS
C 0.432 0.535 -1.730
H -3.117 -0.358 -0.161
H 0.528 0.922 4.794
H 0.398 0.956 -2.723
C 2.210 0.087 1.572
C 1.282 0.121 0.390
H -3.999 -0.541 -1.770
H 3.020 0.790 1.384
O -2.396 -1.899 -1.438
H 2.347 1.378 -0.995
C -0.545 -0.277 -1.230
H -1.798 -0.556 -2.968
C 1.480 0.767 -0.796
C -3.088 -0.671 -1.197
S -0.187 -0.777 0.378
C 1.010 0.687 3.878
C 1.557 0.423 2.839
H 2.664 -0.902 1.664
C -1.797 -0.683 -1.892

SMILES: C#CCc1ccc([C@@H]2CO2)s1

29
C13H14O2
H 0.608 0.305 1.598
C 1.159 -0.271 2.327
C -1.828 1.844 -2.556
H -2.645 -1.266 -1.445
H -2.211 2.853 -2.588
H 0.201 -0.696 -0.230
C 1.275 -2.273 0.848
C 0.461 2.333 3.070
C 1.546 -1.628 2.001
H -3.531 1.060 -1.509
C 0.548 -1.719 -0.276
H 1.624 -3.294 0.741
H -0.018 2.327 -3.606
C -0.595 1.548 -3.128
H 0.315 3.279 3.579
C -0.099 0.249 -3.092
C -2.085 -0.467 -1.911
C -0.852 -0.745 -2.485
H 0.613 -3.476 -1.474
H 2.028 -0.289 4.261
H -0.505 1.886 2.830
C -2.570 0.835 -1.949
C 0.294 -2.449 -1.370
H 1.022 2.491 2.147
O 1.187 1.509 3.963
H 2.100 -2.165 2.762
O -0.378 -2.044 -2.489
H 0.855 -0.005 -3.529
C 1.477 0.268 3.516

SMILES: CO/C=C/C=C\C=C\Oc1ccccc1

23
C9H11F2N
H 0.967 0.004 -2.102
C -2.675 0.062 -0.685
C 0.052 -0.326 -1.605
H 1.732 1.257 -0.138
C 1.414 -0.595 0.857
N -3.528 -0.131 -1.442
F -0.093 1.092 2.556
H -0.738 -0.335 -2.356
C 0.746 1.654 1.643
H 2.035 -0.652 1.744
C 0.260 -1.728 -1.042
H 1.686 1.864 2.154
F 0.193 2.842 1.279
H -1.869 1.101 0.923
C -1.572 0.305 0.244
H -0.437 1.662 -0.957
H -1.425 -0.591 0.847
H -0.702 -2.198 -0.817
C -0.282 0.682 -0.504
C 0.933 0.767 0.431
H 0.727 -2.365 -1.794
H 1.473 -2.661 0.568
C 1.106 -1.713 0.197

SMILES: N#CC[C@@H]1CCC=C[C@@H]1C(F)F